Enthalpies of isomers (computed, gas phase, 298.15 K)

**C15H25N5O3 (±0.014 eV)**

isomer                                                       ΔH relative to the lowest isomer listed (eV)
C[C@@H](c1ccnnn1)[C@@H]1CC[C@H]2O[C@@](CCO)(OCN)C[C@@H]2N1   0.097
C[C@@H](c1ccnnn1)[C@@H]1CC[C@@H]2O[C@](CCO)(OCN)C[C@@H]2N1   0.053
C[C@@H](c1ccnnn1)[C@@H]1CC[C@H]2O[C@](CCO)(OCN)C[C@H]2N1     0.035
C[C@@H](c1ccnnn1)[C@@H]1CC[C@@H]2O[C@@](CCO)(OCN)C[C@@H]2N1  0.000

**C8H13F2NO2 (±0.01 eV)**

isomer                                 ΔH relative to the lowest isomer listed (eV)
O/N=C/[C@@H]1CCC[C@@H](O)[C@@H]1C(F)F  0.060
O/N=C/[C@@H]1CCC[C@H](O)[C@@H]1C(F)F   0.009
O/N=C/[C@@H]1CCC[C@H](O)[C@H]1C(F)F    0.001
O/N=C/[C@@H]1CCC[C@@H](O)[C@H]1C(F)F   0.000

**C15H24N2O4S (±0.014 eV)**

isomer                                                    ΔH relative to the lowest isomer listed (eV)
O=C([C@@H]1CC[C@@H]2CCOCS[C@@H]2C1)[C@@]12NCN[C@H]1COCO2  0.690
O=C([C@@H]1CC[C@@H]2CCOCS[C@H]2C1)[C@@]12NCN[C@H]1COCO2   0.586
O=C([C@@H]1CC[C@@H]2CCOCS[C@H]2C1)[C@]12NCN[C@@H]1COCO2   0.508
O=C([C@@H]1CC[C@@H]2CCOCS[C@@H]2C1)[C@]12NCN[C@H]1COCO2   0.000

**C16H26N4OSi (±0.04 eV)**

isomer                                                       ΔH relative to the lowest isomer listed (eV)
C#C[C@@H]1CCC[C@@H](/N=C/c2nc(OC)n[nH]2)C[C@@H]1[Si](C)(C)C  1.285
C[Si](C)(C)[C@@H]1N[C@H](CC(=O)c2cnncn2)[C@@H]2CCCC[C@H]21   0.000

**C9H10O2 (±0.009 eV)**

isomer              ΔH relative to the lowest isomer listed (eV)
OC/C(O)=C\c1ccccc1  0.087
OC/C(O)=C/c1ccccc1  0.000

**C7H8F2O3 (±0.02 eV)**

isomer                              ΔH relative to the lowest isomer listed (eV)
O=C(/C=C/[C@@H](O)[C@@H]1CO1)C(F)F  2.471
O=C(/C=C/[C@@H](O)C(F)F)[C@@H]1CO1  2.318
O=C(CC(F)F)C(=O)C[C@@H]1CO1         1.848
CC#CCOC(=O)OCC(F)F                  1.808
OC(O)(CC(F)F)c1ccco1                0.732
CC(=O)/C=C/C(=O)OCC(F)F             0.677
O=C(O)CCC(=O)/C=C/C(F)F             0.259
CC(=O)[C@@H]1COC(=O)[C@H]1C(F)F     0.000

**C10H14F3NO4 (±0.012 eV)**

isomer                                    ΔH relative to the lowest isomer listed (eV)
COC(=O)NC(=O)[C@@H]1CCCC[C@@H]1OC(F)(F)F  0.141
COC(=O)NC(=O)[C@@H]1CCCC[C@H]1OC(F)(F)F   0.000

**C4H7NO2 (±0.014 eV)**

isomer             ΔH relative to the lowest isomer listed (eV)
C=NC(=O)CCO        0.165
NC(=O)C[C@@H]1CO1  0.060
NCC(=O)CC=O        0.000